Computed vibrations (isolated molecules, harmonic)

**COC[C@H]1C=CCC[C@H]1c1ccc(Cl)cc1, C14H17ClO**

Vibrational wavenumbers, cm⁻¹: 26, 49, 59, 90, 112, 126, 161, 177, 220, 239, 253, 308, 314, 333, 389, 415, 417, 445, 472, 518, 536, 634, 641, 691, 732, 743, 773, 791, 841, 844, 856, 898, 920, 959, 963, 982, 990, 1000, 1025, 1035, 1056, 1078, 1105, 1120, 1121, 1140, 1168, 1181, 1188, 1200, 1209, 1229, 1242, 1258, 1278, 1300, 1313, 1326, 1347, 1357, 1366, 1380, 1403, 1417, 1432, 1443, 1480, 1484, 1499, 1500, 1510, 1525, 1531, 1618, 1645, 1706, 2971, 2991, 2997, 3010, 3012, 3015, 3047, 3050, 3066, 3116, 3136, 3143, 3168, 3170, 3198, 3210, 3213
Zero-point energy: 175.3 kcal/mol
Entropy at 298.15 K (vibrations below 60 cm^-1 counted as 60): 515.0 J/(mol K)
Rotational constants (GHz): 0.928, 0.255, 0.227

**CCOCOCCCO, C6H14O3**

Vibrational wavenumbers, cm⁻¹: 26, 48, 65, 94, 134, 194, 244, 259, 298, 340, 370, 451, 514, 516, 656, 814, 824, 870, 913, 921, 968, 1052, 1056, 1096, 1120, 1136, 1152, 1166, 1191, 1210, 1235, 1262, 1301, 1306, 1336, 1381, 1398, 1402, 1424, 1435, 1450, 1460, 1472, 1494, 1509, 1514, 1519, 1531, 1537, 2984, 2994, 3007, 3027, 3042, 3051, 3062, 3073, 3088, 3094, 3096, 3131, 3137, 3791
Zero-point energy: 129.0 kcal/mol
Entropy at 298.15 K (vibrations below 60 cm^-1 counted as 60): 433.2 J/(mol K)
Rotational constants (GHz): 3.577, 0.653, 0.634

**CCC#CCC(C)C, C8H14**

Vibrational wavenumbers, cm⁻¹: 8, 58, 73, 163, 192, 227, 255, 275, 326, 333, 378, 417, 440, 548, 748, 788, 832, 886, 934, 959, 979, 989, 1093, 1112, 1138, 1155, 1167, 1204, 1266, 1298, 1313, 1362, 1374, 1381, 1407, 1415, 1422, 1479, 1490, 1496, 1500, 1504, 1510, 1514, 1517, 2311, 3022, 3026, 3027, 3037, 3044, 3047, 3069, 3080, 3097, 3103, 3112, 3119, 3126, 3131
Zero-point energy: 124.8 kcal/mol
Entropy at 298.15 K (vibrations below 60 cm^-1 counted as 60): 417.4 J/(mol K)
Rotational constants (GHz): 4.636, 0.802, 0.717

**Cc1nnnc(P(C)C)c1C(=O)NB(O)O, C7H12BN4O3P**

Vibrational wavenumbers, cm⁻¹: 35, 48, 53, 65, 102, 125, 129, 157, 166, 182, 205, 210, 218, 242, 260, 277, 308, 377, 395, 414, 435, 477, 518, 554, 560, 605, 647, 683, 690, 738, 753, 774, 793, 819, 838, 864, 890, 897, 924, 932, 962, 976, 1024, 1033, 1061, 1105, 1122, 1192, 1272, 1286, 1323, 1339, 1354, 1401, 1419, 1452, 1460, 1462, 1471, 1476, 1479, 1490, 1537, 1553, 1571, 1722, 3039, 3044, 3058, 3127, 3129, 3132, 3140, 3156, 3164, 3589, 3660, 3881
Zero-point energy: 131.5 kcal/mol
Entropy at 298.15 K (vibrations below 60 cm^-1 counted as 60): 555.5 J/(mol K)
Rotational constants (GHz): 0.609, 0.394, 0.272

**CO[C@H](c1ccccc1)C(C)(C)C, C12H18O**

Vibrational wavenumbers, cm⁻¹: 52, 73, 87, 111, 171, 186, 221, 256, 260, 274, 280, 300, 319, 346, 394, 404, 415, 459, 523, 557, 626, 653, 715, 754, 810, 848, 866, 931, 949, 956, 960, 965, 993, 1001, 1008, 1018, 1049, 1053, 1064, 1101, 1148, 1172, 1187, 1196, 1214, 1222, 1242, 1272, 1296, 1313, 1348, 1360, 1388, 1398, 1400, 1427, 1478, 1484, 1488, 1494, 1497, 1499, 1509, 1512, 1518, 1529, 1530, 1632, 1652, 2954, 2999, 3025, 3028, 3034, 3060, 3096, 3100, 3106, 3117, 3123, 3132, 3138, 3168, 3180, 3190, 3198, 3206
Zero-point energy: 171.9 kcal/mol
Entropy at 298.15 K (vibrations below 60 cm^-1 counted as 60): 475.1 J/(mol K)
Rotational constants (GHz): 1.237, 0.593, 0.514